## Computed bond strengths (gas phase, 298.15 K, some bonds left out, ±1.9 kJ/mol)

### CC(=O)OC(C)N

bond: radicals formed; bond dissociation enthalpy (kJ/mol)
- C-C: [CH3] + CC(N)O[C]=O; 387.0
- C-O: C[C]=O + CC(N)[O]; 419.5
- C-O: CC([O])=O + C[CH]N; 371.0
- C-C: CC(=O)O[CH]N + [CH3]; 373.3
- C-N: C[CH]OC(C)=O + [NH2]; 379.9
- C-H: [CH2]C(=O)OC(C)N + [H]; 412.0
- C-H: C[C](N)OC(C)=O + [H]; 399.3
- C-H: [CH2]C(N)OC(C)=O + [H]; 426.8
- N-H: CC(=O)OC(C)[NH] + [H]; 433.0

### CC(=O)OC(C)P(C)C

- C-C: [CH3] + CC(O[C]=O)P(C)C; 391.0
- C-O: C[C]=O + CC([O])P(C)C; 379.9
- C-O: CC([O])=O + C[CH]P(C)C; 352.1
- C-C: CC(=O)O[CH]P(C)C + [CH3]; 359.4
- C-P: C[CH]OC(C)=O + C[P]C; 290.7
- C-P: C[P]C(C)OC(C)=O + [CH3]; 315.7
- C-H: [CH2]C(=O)OC(C)P(C)C + [H]; 412.3
- C-H: C[C](OC(C)=O)P(C)C + [H]; 403.5
- C-H: [CH2]C(OC(C)=O)P(C)C + [H]; 423.4
- C-H: [CH2]P(C)C(C)OC(C)=O + [H]; 411.0

### CC(=O)OC(C)S(C)=O

- C-C: [CH3] + CC(O[C]=O)S(C)=O; 399.6
- C-O: CC([O])=O + C[CH]S(C)=O; 359.6
- C-C: CC(=O)O[CH]S(C)=O + [CH3]; 381.6
- C-S: C[CH]OC(C)=O + C[S]=O; 211.5
- C-S: CC(=O)OC(C)[S]=O + [CH3]; 228.9
- C-H: [CH2]C(=O)OC(C)S(C)=O + [H]; 412.2
- C-H: C[C](OC(C)=O)S(C)=O + [H]; 404.8
- C-H: [CH2]C(OC(C)=O)S(C)=O + [H]; 427.6
- C-H: [CH2]S(=O)C(C)OC(C)=O + [H]; 423.9

### CC(=O)OC(C)[SiH3]

- C-C: [CH3] + CC([SiH3])O[C]=O; 394.8
- C-O: C[C]=O + CC([O])[SiH3]; 384.7
- C-O: CC([O])=O + C[CH][SiH3]; 347.9
- C-C: CC(=O)O[CH][SiH3] + [CH3]; 345.9
- C-Si: C[CH]OC(C)=O + [SiH3]; 333.1
- C-H: [CH2]C(=O)OC(C)[SiH3] + [H]; 412.1
- C-H: C[C]([SiH3])OC(C)=O + [H]; 377.2
- C-H: [CH2]C([SiH3])OC(C)=O + [H]; 421.4
- Si-H: CC(=O)OC(C)[SiH2] + [H]; 388.0

### CCCC(C)OC(C)=O

- C-C: [CH3] + [CH2]CC(C)OC(C)=O; 375.2
- C-C: [CH2]C + [CH2]C(C)OC(C)=O; 376.3
- C-C: [CH2]CC + C[CH]OC(C)=O; 372.6
- C-C: CCC[CH]OC(C)=O + [CH3]; 377.0
- C-O: C[CH]CCC + CC([O])=O; 379.1
- C-O: CCCC(C)[O] + C[C]=O; 423.3
- C-C: CCCC(C)O[C]=O + [CH3]; 391.2
- C-H: [CH2]CCC(C)OC(C)=O + [H]; 424.5
- C-H: C[CH]CC(C)OC(C)=O + [H]; 414.2
- C-H: CC[CH]C(C)OC(C)=O + [H]; 418.9
- C-H: CCC[C](C)OC(C)=O + [H]; 415.4
- C-H: [CH2]C(CCC)OC(C)=O + [H]; 430.5
- C-H: [CH2]C(=O)OC(C)CCC + [H]; 412.1

### C=CC(C)(C)CC

- C-C: [CH]=C + CC[C](C)C; 408.4
- C-C: C=C[C](C)CC + [CH3]; 305.3
- C-C: C=C[C](C)C + [CH2]C; 299.6
- C-C: [CH2]C(C)(C)C=C + [CH3]; 375.7
- C-H: [CH]=CC(C)(C)CC + [H]; 462.9
- C-H: C=[C]C(C)(C)CC + [H]; 450.1
- C-H: [CH2]C(C)(C=C)CC + [H]; 429.2
- C-H: C=CC(C)(C)[CH]C + [H]; 414.7
- C-H: [CH2]CC(C)(C)C=C + [H]; 421.9

### C=CCC(C)(C)CC

- C-C: [CH]=C + [CH2]C(C)(C)CC; 422.7
- C-C: [CH2]C=C + CC[C](C)C; 300.5
- C-C: C=CC[C](C)CC + [CH3]; 364.5
- C-C: C=CC[C](C)C + [CH2]C; 357.7
- C-C: [CH2]C(C)(C)CC=C + [CH3]; 372.7
- C-H: [CH]=CCC(C)(C)CC + [H]; 464.2
- C-H: C=[C]CC(C)(C)CC + [H]; 447.7
- C-H: C=C[CH]C(C)(C)CC + [H]; 367.7
- C-H: [CH2]C(C)(CC)CC=C + [H]; 426.9
- C-H: C=CCC(C)(C)[CH]C + [H]; 413.4
- C-H: [CH2]CC(C)(C)CC=C + [H]; 421.2

### CCC(C)(C)C#N

- C-C: [CH3] + [CH2]C(C)(C)C#N; 382.6
- C-C: [CH2]C + C[C](C)C#N; 330.6
- C-C: CC[C](C)C#N + [CH3]; 334.1
- C-C: CC[C](C)C + [C]#N; 497.2
- C-H: [CH2]CC(C)(C)C#N + [H]; 424.0
- C-H: C[CH]C(C)(C)C#N + [H]; 418.0
- C-H: [CH2]C(C)(C#N)CC + [H]; 431.2